## Reaction enthalpies from bond strengths (computed, gas phase, 298.15 K, bond dissociation enthalpies in kcal/mol, ±0.5 kcal/mol)

CC(=O)Oc1cc(C(N)=O)n[nH]1 + [H][H] (hydrogen) -> CC(=O)Oc1cc(C=O)n[nH]1 + N (ammonia); broken C-N in CC(=O)Oc1cc(C(N)=O)n[nH]1 102.5, H-H in [H][H] (hydrogen) 104.1; formed C-H in CC(=O)Oc1cc(C=O)n[nH]1 92.4, N-H in N (ammonia) 107.2; ΔH 206.6 - 199.6 = 7.0 kcal/mol

CC(=O)Oc1cc(C2CC2)n[nH]1 + ClCl (chlorine) -> CC(=O)OCl + Clc1cc(C2CC2)n[nH]1; broken O-C in CC(=O)Oc1cc(C2CC2)n[nH]1 105.4, Cl-Cl in ClCl (chlorine) 57.8; formed O-Cl in CC(=O)OCl 47.0, C-Cl in Clc1cc(C2CC2)n[nH]1 100.6; ΔH 163.2 - 147.6 = 15.6 kcal/mol

CC(=O)Oc1cc(CO)[nH]n1 + S (hydrogen sulfide) -> OCS + CC(=O)Oc1cc[nH]n1; broken C-C in CC(=O)Oc1cc(CO)[nH]n1 107.1, S-H in S (hydrogen sulfide) 90.9; formed C-S in OCS 72.8, C-H in CC(=O)Oc1cc[nH]n1 119.4; ΔH 198.0 - 192.2 = 5.8 kcal/mol

CC(=O)Oc1cc(O)[nH]n1 + F (hydrogen fluoride) -> CF (fluoromethane) + O=COc1cc(O)[nH]n1; broken C-C in CC(=O)Oc1cc(O)[nH]n1 94.1, F-H in F (hydrogen fluoride) 136.3; formed C-F in CF (fluoromethane) 110.3, C-H in O=COc1cc(O)[nH]n1 98.6; ΔH 230.4 - 208.9 = 21.5 kcal/mol

CC(=O)Oc1cc(O)n[nH]1 + [H][H] (hydrogen) -> Oc1cc[nH]n1 + CC(=O)O (acetic acid); broken C-O in CC(=O)Oc1cc(O)n[nH]1 105.6, H-H in [H][H] (hydrogen) 104.1; formed C-H in Oc1cc[nH]n1 119.3, O-H in CC(=O)O (acetic acid) 109.3; ΔH 209.7 - 228.6 = -18.9 kcal/mol

CC(=O)Oc1cc(OC(C)=O)[nH]n1 + [H][H] (hydrogen) -> CC(=O)Oc1ccn[nH]1 + CC(=O)O (acetic acid); broken C-O in CC(=O)Oc1cc(OC(C)=O)[nH]n1 104.1, H-H in [H][H] (hydrogen) 104.1; formed C-H in CC(=O)Oc1ccn[nH]1 117.1, O-H in CC(=O)O (acetic acid) 109.3; ΔH 208.2 - 226.4 = -18.2 kcal/mol

CC(=O)Oc1cc(S)[nH]n1 + OO (hydrogen peroxide) -> Oc1cc(S)[nH]n1 + CC(=O)OO (peracetic acid); broken C-O in CC(=O)Oc1cc(S)[nH]n1 103.7, O-O in OO (hydrogen peroxide) 50.1; formed C-O in Oc1cc(S)[nH]n1 117.2, O-O in CC(=O)OO (peracetic acid) 45.8; ΔH 153.8 - 163.0 = -9.2 kcal/mol

CC(=O)Oc1cc([N+](=O)[O-])[nH]n1 + F (hydrogen fluoride) -> CF (fluoromethane) + O=COc1cc([N+](=O)[O-])[nH]n1; broken C-C in CC(=O)Oc1cc([N+](=O)[O-])[nH]n1 95.7, F-H in F (hydrogen fluoride) 136.3; formed C-F in CF (fluoromethane) 110.3, C-H in O=COc1cc([N+](=O)[O-])[nH]n1 99.6; ΔH 232.0 - 209.9 = 22.1 kcal/mol